## Isomers (calculated, gas phase, 298.15 K)

### C5H9Br2NO (±0.4 kcal/mol)

isomer	enthalpy above the lowest of these (kcal/mol)
CN[C@H]1[C@H](Br)C[C@]1(O)Br	36.3
NC(=O)C[C@H](Br)CCBr	0.0

### C5H12Si (±0.3 kcal/mol)

isomer	enthalpy above the lowest of these (kcal/mol)
[SiH3]CCC1CC1	14.3
[SiH3]CC1CCC1	11.8
CC/C=C/C[SiH3]	5.3
C=CC[SiH2]CC	0.0

### C17H15N (±0.8 kcal/mol)

isomer	enthalpy above the lowest of these (kcal/mol)
N#CC/C=C/c1cccc(Cc2ccccc2)c1	4.2
Cc1ccc(-c2cccc(/C=C/CC#N)c2)cc1	0.2
CC/C=C/c1cccc(-c2ccc(C#N)cc2)c1	0.0

### C6H10ClNO (±0.4 kcal/mol)

isomer	enthalpy above the lowest of these (kcal/mol)
C=CCC/C(CCl)=N\O	58.1
CC#CC[C@](N)(O)CCl	39.7
C[C@H]1CCN(Cl)C(=O)C1	22.4
CC/C=N/C(=O)CCCl	14.9
CC(=O)N1CC[C@H](Cl)C1	0.0